Enthalpies of isomers of C15H29NS (calculated, isolated molecules, 298.15 K, machine-learned potential, ±0.012 eV):

isomer: ΔH relative to the lowest isomer listed (eV)
- C[C@@H]1CS[C@@H](C(C)(C)C)[C@H]2CC[C@@H](C)[C@@]2(N)C1: 0.000
- C[C@@H]1CS[C@@H](C(C)(C)C)[C@H]2CC[C@@H](C)[C@]2(N)C1: 0.114
- C[C@@H]1CS[C@@H](C(C)(C)C)[C@H]2CC[C@H](C)[C@]2(N)C1: 0.142
- C[C@@H]1CS[C@H](C(C)(C)C)[C@@H]2CC[C@H](C)[C@@]2(N)C1: 0.304